Conformers (computed, gas phase, atoms numbered as in the SMILES, hydrogens last, ±0.004 eV):

CS[C@@]1(C)CCC[C@H]2c3cnnc(F)c3CN[C@H]21

| conformer | shape | ΔE (eV) |
| --- | --- | --- |
| 1 | C1-S2-C3-C4 64°; S2 on C3 equatorial; C4 on C3 axial; C9 on C8 equatorial; N17 on C18 axial | 0.000 |
| 2 | C1-S2-C3-C4 -73°; S2 on C3 equatorial; C4 on C3 axial; C9 on C8 equatorial; N17 on C18 axial | 0.064 |
| 3 | C1-S2-C3-C4 -148°; S2 on C3 equatorial; C4 on C3 axial; C9 on C8 equatorial; N17 on C18 axial | 0.083 |

CS[C@@]1(C)CCCC[C@@H](Cl)[C@@H](Br)C1

| conformer | shape | ΔE (eV) |
| --- | --- | --- |
| 1 | C1-S2-C3-C4 69° | 0.000 |
| 2 | C1-S2-C3-C4 -51° | 0.004 |
| 3 | C1-S2-C3-C4 -59° | 0.010 |
| 4 | C1-S2-C3-C4 -175° | 0.063 |
| 5 | C1-S2-C3-C4 -175° | 0.096 |

CS[C@@]1(C)CCCC[C@@H](Cl)[C@H](Br)C1

| conformer | shape | ΔE (eV) |
| --- | --- | --- |
| 1 | C1-S2-C3-C4 64° | 0.000 |
| 2 | C1-S2-C3-C4 -72° | 0.050 |
| 3 | C1-S2-C3-C4 66° | 0.078 |
| 4 | C1-S2-C3-C4 -68° | 0.148 |
| 5 | C1-S2-C3-C4 59° | 0.160 |

CS[C@@]1(C)CCCC[C@H](Cl)[C@@H](Br)C1

| conformer | shape | ΔE (eV) |
| --- | --- | --- |
| 1 | C1-S2-C3-C4 52° | 0.000 |
| 2 | C1-S2-C3-C4 175° | 0.016 |
| 3 | C1-S2-C3-C4 -57° | 0.026 |
| 4 | C1-S2-C3-C4 68° | 0.161 |
| 5 | C1-S2-C3-C4 -49° | 0.175 |

CS[C@@]1(C)CCCC[C@H](Cl)[C@H](Br)C1

| conformer | shape | ΔE (eV) |
| --- | --- | --- |
| 1 | C1-S2-C3-C4 66° | 0.000 |
| 2 | C1-S2-C3-C4 62° | 0.030 |
| 3 | C1-S2-C3-C4 -71° | 0.074 |
| 4 | C1-S2-C3-C4 57° | 0.074 |
| 5 | C1-S2-C3-C4 178° | 0.116 |

CS[C@@]1(C)CCCO[C@@H](CO)C1

| conformer | shape | ΔE (eV) |
| --- | --- | --- |
| 1 | C1-S2-C3-C4 -172°; O8-C9-C10-O11 -57°; C9-C10-O11-H28 52° | 0.000 |
| 2 | C1-S2-C3-C4 53°; O8-C9-C10-O11 -54°; C9-C10-O11-H28 43°; hydrogen bond O11-H···O8 2.24 Å | 0.008 |
| 3 | C1-S2-C3-C4 69°; O8-C9-C10-O11 -57°; C9-C10-O11-H28 52° | 0.015 |
| 4 | C1-S2-C3-C4 -51°; O8-C9-C10-O11 61°; C9-C10-O11-H28 -54° | 0.027 |
| 5 | C1-S2-C3-C4 72°; O8-C9-C10-O11 62°; C9-C10-O11-H28 -54° | 0.028 |